**Acidities of CSCOC(=O)C(N)Br (calculated, isolated molecules, 298.15 K, ±2 kJ/mol)**

| ion formed | atom | deprotonation enthalpy (kJ/mol) |
| --- | --- | --- |
| CSCOC(=O)[C-](N)Br | C | 1511 |